Proton affinities of CCCOc1cccc([N+](=O)[O-])c1 (computed, gas phase, 298.15 K, from a machine-learned potential, ±0.6 kcal/mol)

ion formed	atom	proton affinity (kcal/mol)
CCC[OH+]c1cccc([N+](=O)[O-])c1	O	183.0